**Interaction energies of FCOCS and phenol, Oc1ccccc1, S···C, calculated (gas phase, molecules kept rigid in the shapes that they have in contact, zero with the same shapes far apart, ±0.004 eV)**

| distance (Å) | interaction energy (eV) |
| --- | --- |
| 3.48 | -0.244 |
| 3.68 | -0.351 |
| 3.88 | -0.377 |
| 4.08 | -0.362 |
| 4.28 | -0.327 |
| 4.58 | -0.264 |
| 4.88 | -0.205 |
| 5.38 | -0.129 |
| 5.88 | -0.081 |
| 6.88 | -0.033 |
| 7.88 | -0.015 |
| 9.88 | -0.004 |